Electron affinities of radicals, computed (isolated molecules, 298.15 K, from a machine-learned potential, ±0.019 eV)

radical,anion,electron affinity (eV)
[O]CC(Cl)[N+](=O)[O-],O=[N+]([O-])C(Cl)C[O-],2.926
[O]B(O)C(Cl)CO,[O-]B(O)C(Cl)CO,3.918